**Bond strengths of CC(C)(C)C1CCC(C(=O)O)C1, calculated (gas phase, 298.15 K, machine-learned potential, ±0.02 eV)**

{"bond": "C-C", "radicals_formed": "[CH3] (methyl radical) + C[C](C)C1CCC(C(=O)O)C1", "bond_dissociation_enthalpy_ev": 3.769}
{"bond": "C-C", "radicals_formed": "C[C](C)C (tert-butyl radical) + O=C(O)C1C[CH]CC1", "bond_dissociation_enthalpy_ev": 3.586}
{"bond": "C-C", "radicals_formed": "CC(C)(C)C1C[CH]CC1 + O=[C]O", "bond_dissociation_enthalpy_ev": 3.902}
{"bond": "C-O", "radicals_formed": "CC(C)(C)C1CCC([C]=O)C1 + [OH] (hydroxyl radical)", "bond_dissociation_enthalpy_ev": 4.726}
{"bond": "C-H", "radicals_formed": "[CH2]C(C)(C)C1CCC(C(=O)O)C1 + [H] (hydrogen atom)", "bond_dissociation_enthalpy_ev": 4.413}
{"bond": "C-H", "radicals_formed": "CC(C)(C)[C]1CCC(C(=O)O)C1 + [H] (hydrogen atom)", "bond_dissociation_enthalpy_ev": 4.101}
{"bond": "C-H", "radicals_formed": "CC(C)(C)C1[CH]CC(C(=O)O)C1 + [H] (hydrogen atom)", "bond_dissociation_enthalpy_ev": 4.189}
{"bond": "C-H", "radicals_formed": "CC(C)(C)C1C[CH]C(C(=O)O)C1 + [H] (hydrogen atom)", "bond_dissociation_enthalpy_ev": 4.215}
{"bond": "C-H", "radicals_formed": "CC(C)(C)C1CC[C](C(=O)O)C1 + [H] (hydrogen atom)", "bond_dissociation_enthalpy_ev": 3.837}
{"bond": "O-H", "radicals_formed": "CC(C)(C)C1CCC(C([O])=O)C1 + [H] (hydrogen atom)", "bond_dissociation_enthalpy_ev": 4.722}
{"bond": "C-H", "radicals_formed": "CC(C)(C)C1[CH]C(C(=O)O)CC1 + [H] (hydrogen atom)", "bond_dissociation_enthalpy_ev": 4.166}